Conformers of CN(C)[C@@H]1CCC[C@@H](Cl)C1, calculated (isolated molecules, atoms numbered as in the SMILES, hydrogens last, ±0.4 kJ/mol):

conformer: shape, ΔE (kJ/mol)
- 1: C1-N2-C4-C5 180°; N2 on C4 axial; Cl9 on C8 equatorial, 0.0
- 2: C1-N2-C4-C5 -158°; N2 on C4 axial; Cl9 on C8 equatorial, 20.2
- 3: C1-N2-C4-C5 -178°, 25.5
- 4: C1-N2-C4-C5 -167°, 25.9
- 5: C1-N2-C4-C5 -179°, 26.5